# Calculated tautomeric equilibria (isolated molecules, 298.15 K, ±0.03 eV)

| tautomer A | tautomer B | ΔH (A to B) (eV) | ΔG (A to B) (eV) |
| --- | --- | --- | --- |
| CC=C1C=C(N)CC(c2ccccc2)=N1 | CCc1cc(N)cc(-c2ccccc2)n1 | -1.064 | -1.058 |
| CC=C1C=C(N)C=C(c2ccccc2)N1 | CCc1cc(N)cc(-c2ccccc2)n1 | -1.005 | -0.985 |
| CCC1=NC(c2ccccc2)=CC(=N)C1 | CCc1cc(N)cc(-c2ccccc2)n1 | -1.093 | -1.081 |
| CC=C1CC(=N)C=C(c2ccccc2)N1 | CCc1cc(N)cc(-c2ccccc2)n1 | -1.169 | -1.146 |
| C=C(O)NC1=CC(=CC)NC([N+](=O)[O-])=C1 | CCc1cc(NC(C)=O)cc([N+](=O)[O-])n1 | -1.951 | -1.960 |
| CC=C1C=C(N=C(C)O)C=C([N+](=O)[O-])N1 | CCc1cc(NC(C)=O)cc([N+](=O)[O-])n1 | -1.341 | -1.344 |
| CCc1cc(N=C(C)O)cc([N+](=O)[O-])n1 | CCc1cc(NC(C)=O)cc([N+](=O)[O-])n1 | -0.439 | -0.460 |
| CC=C1C=C(O)NC(CC)=C1 | CCc1cc(O)nc(CC)c1 | -1.182 | -1.131 |
| CCC1=CC(CC)=NC(=O)C1 | CCc1cc(O)nc(CC)c1 | -0.887 | -0.863 |
| CCc1cc(CC)[nH]c(=O)c1 | CCc1cc(O)nc(CC)c1 | -0.021 | -0.014 |
| CC=C1C=C(CC)N=C(O)C1 | CCc1cc(O)nc(CC)c1 | -1.011 | -0.973 |
| CCc1cc(SC)[nH]c(=O)c1 | CCc1cc(O)nc(SC)c1 | -0.155 | -0.139 |
| CC=C1C=C([N+](=O)[O-])C=C(C=O)N1 | CCc1cc([N+](=O)[O-])cc(C=O)n1 | -0.634 | -0.624 |
| CN(C)c1cc(C(=O)O)cc(=O)[nH]1 | CN(C)c1cc(C(=O)O)cc(O)n1 | -0.205 | -0.210 |